**Calculated conformers (isolated molecules, atoms numbered as in the SMILES, hydrogens last, ±0.4 kJ/mol)**

CCc1cccc(OC)n1

conformer	shape	ΔE (kJ/mol)
1	C1-C2-C3-C4 -112°; C6-C7-O8-C9 179°	0.0
2	C1-C2-C3-C4 -112°; C6-C7-O8-C9 0°	16.6

CCc1cccc(S)n1

conformer	shape	ΔE (kJ/mol)
1	C1-C2-C3-C4 -108°; C6-C7-S8-H18 180°	0.0
2	C1-C2-C3-C4 -109°; C6-C7-S8-H18 1°	3.7